Geometry, calculated (gas phase, Å, at the energy minimum)

NC(=O)[C@H]1CC[C@@]1(N)[C@H](N)O, C6H13N3O2

Rotational constants (GHz): 1.364, 1.044, 0.927

24
NC(=O)[C@H]1CC[C@@]1(N)[C@H](N)O C6H13N3O2
N -1.131 2.708 -0.056
O -1.000 1.204 -1.720
H 2.634 0.160 -1.811
C -0.996 1.444 -0.515
H 2.130 0.350 1.227
H -1.084 2.915 0.922
C -0.501 -1.717 0.911
H -0.529 -1.880 1.988
H -2.608 -0.907 1.027
H -1.214 3.456 -0.720
H 1.872 -1.584 -0.574
C 1.173 -0.765 -0.761
C -1.707 -0.890 0.420
H 1.762 -1.021 2.033
H -0.301 -2.652 0.393
H -0.921 0.811 1.529
C -0.838 0.381 0.532
O 0.333 -1.221 -1.798
H 1.362 1.114 -1.498
H -0.252 -0.479 -2.021
C 0.438 -0.540 0.571
N 1.963 0.405 -1.095
H -1.951 -1.113 -0.614
N 1.365 -0.182 1.629

NC(=O)[C@H]1CC[C@@]1(N)[C@@H](N)O, C6H13N3O2

Rotational constants (GHz): 1.564, 0.913, 0.835

24
NC(=O)[C@H]1CC[C@@]1(N)[C@@H](N)O C6H13N3O2
H 0.493 -1.395 2.015
O 2.066 -0.433 -0.004
N 1.789 1.142 1.692
N -1.304 0.440 -2.778
H 2.718 1.512 1.540
C -0.632 -1.794 0.113
H 1.313 1.468 -0.285
H -1.246 -1.004 2.078
H -1.074 2.084 0.411
H -1.969 -0.183 -0.471
C -0.427 -0.187 -1.958
C -0.205 0.269 0.652
H -1.038 0.593 -3.734
H -1.451 -2.509 0.089
C 1.272 0.646 0.442
H -2.245 0.624 -2.492
H 1.795 -0.627 -0.917
H -0.451 1.843 1.882
C -0.910 -0.430 -0.554
N -0.986 1.391 1.148
C -0.366 -1.055 1.441
H 0.271 -2.249 -0.283
O 0.688 -0.505 -2.354
H 1.898 0.358 2.326

C=C/C=C(/C(=O)CCl)c1ccco1, C10H9ClO2

Rotational constants (GHz): 0.804, 0.626, 0.420

22
C=C/C=C(/C(=O)CCl)c1ccco1 C10H9ClO2
C 0.623 -0.210 -0.403
C 1.527 -1.403 -0.449
C -1.932 0.325 2.196
H -0.547 3.507 -2.859
C -1.589 0.374 0.810
C 0.677 0.627 -1.465
H 0.522 2.207 -3.625
C -0.044 1.871 -1.617
O 2.479 -1.447 -1.200
H 1.343 0.340 -2.271
C -0.819 -0.093 2.844
Cl -0.407 -3.191 0.256
C -0.288 -0.019 0.717
C 1.259 -2.593 0.454
H -0.590 -0.276 3.877
H -2.231 0.623 -0.015
H -2.881 0.560 2.645
H 1.385 -2.322 1.498
O 0.195 -0.305 1.965
H 1.940 -3.388 0.174
C -0.022 2.568 -2.763
H -0.599 2.246 -0.768

CCc1cc(CN)nc(NC(C)=O)c1, C10H15N3O

Rotational constants (GHz): 0.740, 0.491, 0.307

29
CCc1cc(CN)nc(NC(C)=O)c1 C10H15N3O
H -3.435 2.889 1.751
H -0.471 1.674 -1.082
H 2.560 -0.437 -1.213
H -2.079 -1.061 1.821
C -0.414 0.793 -0.464
H 1.174 -3.700 0.405
H 3.634 2.208 -3.223
C -1.446 0.422 0.387
H -0.391 -4.108 0.391
C 0.722 -0.017 -0.506
N 0.872 -1.123 0.220
O 1.220 2.162 -2.400
H -1.683 2.910 1.534
C 0.096 -2.747 1.823
H 0.935 -2.593 2.501
H -3.544 0.637 0.671
H -2.832 1.822 -0.415
N 1.830 0.248 -1.316
C -0.126 -1.477 1.039
H 3.203 0.615 -3.845
H -2.420 1.734 2.619
C -2.547 2.263 1.676
C -2.674 1.276 0.515
H -0.782 -2.955 2.434
C -1.293 -0.736 1.150
H 4.129 0.742 -2.345
C 3.342 1.203 -2.938
N 0.390 -3.921 1.007
C 2.028 1.278 -2.199

C=CN1CN(CN)C[C@](C)(Cl)[C@@H]1C(C)=O, C10H18ClN3O

Rotational constants (GHz): 0.608, 0.515, 0.354

33
C=CN1CN(CN)C[C@](C)(Cl)[C@@H]1C(C)=O C10H18ClN3O
H 1.828 -0.932 0.987
C 1.307 -1.437 -1.035
H 0.464 -2.516 1.805
O 0.534 -1.358 -1.965
H -1.571 -3.780 1.828
H -2.225 -0.362 0.756
H -2.155 3.569 0.316
C -1.347 -0.227 0.125
H -2.349 1.510 -1.735
C 1.463 1.621 1.346
H -2.460 -2.498 0.839
Cl 2.767 1.143 -0.959
N -1.125 1.201 -0.028
H 0.589 1.455 1.972
H 1.578 2.690 1.172
H 2.545 -2.889 -1.988
N -0.227 -0.834 0.819
H -1.526 -0.726 -0.842
C -0.423 -2.112 1.329
C 1.274 0.900 0.026
C -1.554 -2.829 1.321
C 0.102 1.458 -0.770
H 3.386 -1.854 -0.797
H 0.084 1.008 -1.770
H 2.353 1.253 1.854
H 0.239 2.534 -0.871
C 2.466 -2.392 -1.027
C -2.286 1.810 -0.681
C 1.094 -0.607 0.245
H 2.312 -3.132 -0.239
H -1.642 3.669 -1.233
N -2.329 3.248 -0.626
H -3.167 1.417 -0.173

CN(C)[C@H]1CCC[C@H]1C(=O)C(=O)N/C(=C\c1nnon1)[N+](=O)[O-], C12H16N6O5

Rotational constants (GHz): 0.374, 0.196, 0.146

39
CN(C)[C@H]1CCC[C@H]1C(=O)C(=O)N/C(=C\c1nnon1)[N+](=O)[O-] C12H16N6O5
C 0.144 0.195 -1.938
C -1.660 1.454 3.047
N -0.399 2.968 3.851
C 0.622 -0.460 -3.226
O 0.366 1.905 3.356
C 2.597 0.292 -2.056
N 1.405 -0.510 0.086
H 2.142 -0.668 2.029
N -1.604 2.689 3.672
H 1.475 -2.498 0.669
N -2.261 -0.591 0.827
C -0.890 -0.543 -1.147
O -4.542 -1.747 1.006
O -5.290 -0.416 2.546
H 1.100 -2.267 -1.034
H 3.298 1.117 -1.948
C 2.268 -0.033 1.153
O -1.298 -1.658 -1.386
H 3.152 -0.627 -1.867
C 1.413 0.405 -1.062
H 1.368 1.402 -0.629
H -2.469 -1.496 0.423
C -2.919 0.818 2.730
C -1.484 0.228 0.040
C -3.103 -0.133 1.807
O -1.324 1.414 0.206
H 2.594 -0.280 -4.177
H 1.991 0.982 1.427
H -0.076 -0.326 -4.050
H 1.792 1.246 -3.825
H -3.776 1.116 3.314
H -0.270 1.182 -2.156
N -4.428 -0.811 1.785
C 1.710 -1.901 -0.212
H 2.766 -2.070 -0.457
C 1.966 0.234 -3.453
H 0.760 -1.532 -3.081
N -0.468 0.965 2.861
H 3.331 -0.046 0.869